## Reaction enthalpies from bond strengths (calculated, isolated molecules, 298.15 K, bond dissociation enthalpies in kcal/mol, machine-learned potential, ±0.5 kcal/mol)

CC(C)CCCCC[N+](=O)[O-] + [H][H] → CCCCC(C)C + C[N+](=O)[O-]: ΔH -7.1 kcal/mol
  broken: C-C in CC(C)CCCCC[N+](=O)[O-] 91.1, H-H in [H][H] 104.1
  formed: C-H in CCCCC(C)C 101.3, C-H in C[N+](=O)[O-] 101.0